Computed conformers (isolated molecules, atoms numbered as in the SMILES, hydrogens last, from a machine-learned potential, ±0.4 kJ/mol)

**CP(C)/C=C/C=C\c1ccco1**

conformer	shape	ΔE (kJ/mol)
1	C1-P2-C4-C5 -121°; C4-C5-C6-C7 -179°; C6-C7-C8-C9 180°	0.0
2	C1-P2-C4-C5 127°; C4-C5-C6-C7 -173°; C6-C7-C8-C9 22°	4.6
3	C1-P2-C4-C5 -50°; C4-C5-C6-C7 180°; C6-C7-C8-C9 180°	11.0
4	C1-P2-C4-C5 -48°; C4-C5-C6-C7 -173°; C6-C7-C8-C9 25°	15.8
5	C1-P2-C4-C5 124°; C4-C5-C6-C7 44°; C6-C7-C8-C9 -178°	20.7

**O=C(O)C[C@H]1C(=O)NC(=O)[C@H]1c1ccc(Cl)cc1**

conformer	shape	ΔE (kJ/mol)
1	O1-C2-O3-H19 0°; O1-C2-C4-C5 -6°; C2-C4-C5-C6 170°; C9-C11-C12-C13 -140°	0.0
2	O1-C2-O3-H19 0°; O1-C2-C4-C5 9°; C2-C4-C5-C6 -58°; C9-C11-C12-C13 23°	3.4
3	O1-C2-O3-H19 0°; O1-C2-C4-C5 30°; C2-C4-C5-C6 77°; C9-C11-C12-C13 -132°	10.7
4	O1-C2-O3-H19 0°; O1-C2-C4-C5 147°; C2-C4-C5-C6 173°; C9-C11-C12-C13 -142°	11.5

**CP(C)COC(=S)CC#N**

conformer	shape	ΔE (kJ/mol)
1	C1-P2-C4-O5 -51°; P2-C4-O5-C6 -106°; C4-O5-C6-S7 -6°; O5-C6-C8-C9 -52°	0.0
2	C1-P2-C4-O5 51°; P2-C4-O5-C6 170°; C4-O5-C6-S7 2°; O5-C6-C8-C9 34°	0.7
3	C1-P2-C4-O5 51°; P2-C4-O5-C6 109°; C4-O5-C6-S7 0°; O5-C6-C8-C9 -39°	5.0
4	C1-P2-C4-O5 -173°; P2-C4-O5-C6 178°; C4-O5-C6-S7 4°; O5-C6-C8-C9 48°	6.5

**C=CC/C=N/C(=O)CNC(C)=O**

conformer	shape	ΔE (kJ/mol)
1	C1-C2-C3-C4 5°; C2-C3-C4-N5 -124°; C4-N5-C6-O7 60°; N5-C6-C8-N9 23°; C6-C8-N9-C10 61°	0.0
2	C1-C2-C3-C4 -112°; C2-C3-C4-N5 -115°; C4-N5-C6-O7 49°; N5-C6-C8-N9 -180°; C6-C8-N9-C10 -177°	2.1
3	C1-C2-C3-C4 -113°; C2-C3-C4-N5 -118°; C4-N5-C6-O7 -50°; N5-C6-C8-N9 -179°; C6-C8-N9-C10 171°	2.3
4	C1-C2-C3-C4 116°; C2-C3-C4-N5 119°; C4-N5-C6-O7 51°; N5-C6-C8-N9 179°; C6-C8-N9-C10 -177°	2.4
5	C1-C2-C3-C4 -115°; C2-C3-C4-N5 -115°; C4-N5-C6-O7 -73°; N5-C6-C8-N9 -149°; C6-C8-N9-C10 59°	3.1

**C=CC/C=N\C(=O)CNC(C)=O**

conformer	shape	ΔE (kJ/mol)
1	C1-C2-C3-C4 117°; C2-C3-C4-N5 -122°; C4-N5-C6-O7 -87°; N5-C6-C8-N9 -172°; C6-C8-N9-C10 71°	0.0
2	C1-C2-C3-C4 -113°; C2-C3-C4-N5 -96°; C4-N5-C6-O7 73°; N5-C6-C8-N9 165°; C6-C8-N9-C10 -67°	2.0
3	C1-C2-C3-C4 -106°; C2-C3-C4-N5 -114°; C4-N5-C6-O7 -72°; N5-C6-C8-N9 -155°; C6-C8-N9-C10 66°	2.7
4	C1-C2-C3-C4 -112°; C2-C3-C4-N5 -102°; C4-N5-C6-O7 65°; N5-C6-C8-N9 21°; C6-C8-N9-C10 64°	6.0
5	C1-C2-C3-C4 112°; C2-C3-C4-N5 99°; C4-N5-C6-O7 -70°; N5-C6-C8-N9 178°; C6-C8-N9-C10 -179°	6.8

**CC(=O)/C=C/C(F)F**

conformer	shape	ΔE (kJ/mol)
1	C1-C2-C4-C5 0°; C4-C5-C6-F7 122°	0.0
2	C1-C2-C4-C5 -180°; C4-C5-C6-F7 -127°	2.6
3	C1-C2-C4-C5 1°; C4-C5-C6-F7 7°	3.0
4	C1-C2-C4-C5 -180°; C4-C5-C6-F7 122°	3.1